Geometry and vibrations (calculated, gas phase, Å, at the energy minimum):

**C[C@@H](Sc1cccc(/C=N\O)c1)[C@]1(N(C)CN)OCCS1, C14H21N3O2S2**

42
C[C@@H](Sc1cccc(/C=N\O)c1)[C@]1(N(C)CN)OCCS1
H -3.04 3.38 1.87
S 2.29 -1.53 1.50
O 0.08 -1.08 0.14
H -1.27 -0.99 1.64
C 1.95 0.41 -0.38
H -0.55 -3.10 -0.74
C -0.31 2.00 -0.51
C -2.29 3.00 1.20
C -0.21 -0.77 1.49
H 3.74 1.55 -0.74
O -4.99 2.45 1.76
C -2.62 2.02 0.25
H -0.74 4.23 2.01
H 1.79 0.94 0.56
C 1.48 -1.04 -0.12
H 0.35 -2.67 2.37
H -5.89 2.41 2.09
H 0.79 -1.25 3.35
H 1.93 -2.40 -3.16
N -5.06 1.56 0.68
C 3.43 0.51 -0.73
H -0.05 0.29 1.70
H 3.65 0.08 -1.70
C 1.58 -1.59 -2.53
H 2.11 -3.98 -1.52
H 2.12 -0.69 -2.81
C -3.95 1.43 0.06
H 1.02 3.38 0.48
S 0.94 1.35 -1.59
H -0.10 -3.72 -2.18
N 1.85 -1.96 -1.15
H 0.52 -1.42 -2.74
C 1.45 -3.36 -0.90
H 1.67 -3.57 0.14
H -4.03 0.73 -0.77
H -1.84 0.76 -1.31
C 0.01 2.99 0.43
C 0.70 -1.63 2.34
C -1.61 1.54 -0.59
N 0.08 -3.74 -1.19
H 4.02 -0.03 0.01
C -0.98 3.47 1.28

Frequencies (harmonic, cm-1): 18, 23, 34, 50, 61, 92, 127, 136, 154, 171, 178, 186, 193, 207, 210, 234, 265, 273, 295, 300, 331, 339, 359, 363, 375, 396, 429, 449, 457, 480, 496, 514, 524, 581, 618, 627, 662, 679, 705, 708, 727, 806, 811, 850, 869, 875, 899, 909, 919, 928, 932, 947, 952, 963, 998, 1004, 1005, 1014, 1044, 1067, 1089, 1103, 1108, 1117, 1136, 1137, 1151, 1187, 1192, 1202, 1214, 1247, 1258, 1275, 1306, 1308, 1324, 1338, 1361, 1362, 1387, 1387, 1396, 1410, 1418, 1445, 1465, 1486, 1494, 1496, 1500, 1504, 1511, 1517, 1522, 1610, 1632, 1672, 1691, 3017, 3029, 3051, 3065, 3066, 3087, 3089, 3109, 3126, 3133, 3137, 3141, 3150, 3165, 3182, 3186, 3198, 3266, 3518, 3604, 3842
Zero-point energy: 9.419 eV
Entropy at 298.15 K (vibrations below 60 cm^-1 counted as 60): 634.2 J/(mol K)
Rotational constants (GHz): 0.425, 0.169, 0.156

**C[C@@H](Sc1ccns1)c1n[nH]c(CC[C@@H]2CC[C@@H](/C=N/O)C2)n1, C15H21N5OS2**

44
C[C@@H](Sc1ccns1)c1n[nH]c(CC[C@@H]2CC[C@@H](/C=N/O)C2)n1
H -3.05 0.15 2.31
C -2.41 -0.23 1.51
C 1.24 0.04 1.73
H 5.29 -1.68 -1.63
N -1.38 -1.98 -0.36
C 2.28 0.79 -2.15
S 3.93 0.94 -1.60
N 2.45 0.42 1.35
C -3.26 -0.62 0.30
C -0.70 1.64 2.01
H 0.97 1.34 3.35
C -2.61 1.77 0.28
C 0.03 1.07 -2.41
H -0.89 0.51 0.21
H -1.34 2.08 2.78
N 0.20 0.14 -3.34
O -0.86 -2.79 -1.37
C -3.53 0.74 -0.42
H 4.84 -0.14 0.26
H 3.57 -2.06 -1.76
C 0.34 0.74 2.69
C 1.18 1.47 -1.70
C -1.55 0.92 0.98
N 0.88 -1.07 1.06
H -1.85 -1.08 1.92
H -3.29 0.66 -1.48
H -4.57 1.03 -0.35
H -0.97 1.46 -2.25
H 1.21 2.21 -0.91
H -3.17 2.33 1.03
H -0.17 2.47 1.52
C 4.36 -1.77 -1.08
C 2.78 -0.51 0.40
H -4.20 -1.08 0.60
H 0.08 -2.80 -1.16
S 1.78 -0.28 -3.39
H -0.04 -1.49 0.94
H 4.46 -2.56 -0.34
H -3.03 -1.83 -1.57
N 1.85 -1.43 0.19
H -0.17 -0.00 3.31
C 4.03 -0.46 -0.39
C -2.55 -1.56 -0.63
H -2.18 2.49 -0.42

Frequencies (harmonic, cm-1): 20, 25, 36, 46, 67, 76, 92, 109, 124, 131, 145, 154, 191, 217, 221, 225, 250, 260, 273, 277, 335, 338, 378, 410, 423, 441, 456, 466, 480, 499, 535, 540, 605, 617, 628, 660, 690, 701, 719, 760, 769, 779, 786, 818, 829, 832, 838, 860, 911, 919, 920, 942, 959, 972, 990, 990, 1011, 1020, 1021, 1027, 1054, 1071, 1080, 1084, 1104, 1112, 1120, 1135, 1171, 1187, 1202, 1211, 1231, 1234, 1248, 1257, 1286, 1287, 1295, 1302, 1310, 1324, 1337, 1342, 1356, 1364, 1376, 1387, 1416, 1423, 1426, 1432, 1470, 1483, 1487, 1492, 1495, 1495, 1499, 1504, 1519, 1521, 1530, 1605, 1708, 3024, 3030, 3032, 3045, 3052, 3053, 3057, 3062, 3075, 3080, 3090, 3108, 3111, 3118, 3121, 3123, 3140, 3191, 3229, 3427, 3749
Zero-point energy: 9.776 eV
Entropy at 298.15 K (vibrations below 60 cm^-1 counted as 60): 644.8 J/(mol K)
Rotational constants (GHz): 0.351, 0.190, 0.166

**C[C@@H](Sc1ccns1)c1n[nH]c(CC[C@@H]2CC[C@H](/C=N/O)C2)n1, C15H21N5OS2**

44
C[C@@H](Sc1ccns1)c1n[nH]c(CC[C@@H]2CC[C@H](/C=N/O)C2)n1
C 3.07 0.27 2.05
C 1.75 2.59 -2.26
N -2.75 -0.02 1.51
H -4.20 1.10 1.11
C -1.49 0.06 1.72
H 0.53 -0.61 0.28
H -0.86 -3.14 2.80
C -0.87 0.27 -1.68
N 2.14 1.13 2.40
H -2.02 -1.14 -2.73
H 1.19 -1.89 1.27
H 4.25 -0.33 0.27
C 1.69 4.06 -1.87
H -0.98 1.02 1.62
H -1.21 -3.12 -1.88
O -3.26 1.25 1.12
H -0.08 -0.88 2.94
H 1.57 4.18 -0.80
S 3.25 1.75 -1.62
C -0.67 -1.14 2.06
C 2.88 1.34 0.03
N -1.37 1.39 -1.13
H 2.60 4.56 -2.18
C -1.48 -2.42 2.26
N -0.49 2.41 -1.26
N 0.32 0.52 -2.20
H -2.45 -0.98 -1.04
H -2.20 1.50 -0.57
H 1.91 2.49 -3.33
H -2.39 -2.27 2.83
H 3.42 -0.45 2.78
C -0.46 -2.58 0.04
H -2.61 -2.42 0.43
C -1.74 -2.93 0.84
C 0.51 1.83 -1.91
C -1.61 -1.03 -1.72
C -0.73 -2.25 -1.43
H 0.18 -3.46 0.04
H 0.22 -2.12 -1.95
C 3.52 0.33 0.71
H 0.83 4.53 -2.35
H -1.95 -4.00 0.81
S 1.79 2.10 1.12
C 0.26 -1.49 0.87

Frequencies (harmonic, cm-1): 27, 42, 45, 55, 60, 84, 88, 118, 125, 133, 161, 170, 192, 218, 223, 226, 236, 258, 266, 282, 319, 344, 370, 392, 424, 424, 444, 451, 475, 511, 534, 545, 596, 617, 621, 649, 675, 712, 730, 761, 767, 780, 787, 798, 812, 837, 839, 868, 904, 908, 919, 920, 945, 969, 990, 994, 1015, 1024, 1032, 1033, 1047, 1068, 1086, 1091, 1092, 1108, 1122, 1127, 1171, 1184, 1198, 1218, 1236, 1246, 1261, 1263, 1277, 1283, 1286, 1299, 1307, 1319, 1333, 1346, 1361, 1371, 1383, 1393, 1406, 1421, 1428, 1431, 1437, 1473, 1485, 1488, 1490, 1493, 1500, 1501, 1512, 1517, 1532, 1596, 1696, 3029, 3039, 3045, 3046, 3052, 3053, 3059, 3062, 3069, 3084, 3092, 3104, 3107, 3113, 3116, 3132, 3142, 3196, 3230, 3525, 3836
Zero-point energy: 9.780 eV
Entropy at 298.15 K (vibrations below 60 cm^-1 counted as 60): 644.5 J/(mol K)
Rotational constants (GHz): 0.339, 0.196, 0.172

**C[C@@H](Sc1cncc(S(N)(=O)=O)c1)[C@@]12CCCC[C@@H]1CC2, C15H22N2O2S2**

43
C[C@@H](Sc1cncc(S(N)(=O)=O)c1)[C@@]12CCCC[C@@H]1CC2
C 0.23 -1.51 -2.02
C 2.25 -0.31 0.20
S 1.45 -1.94 0.43
H 4.23 0.44 0.63
O -4.77 -1.54 -1.47
H -4.31 -4.39 -0.04
O -3.94 -2.10 0.83
H 3.07 2.08 -0.07
H 1.57 3.45 -1.44
H -1.86 1.73 0.51
C -2.26 -1.98 -1.12
C 0.02 0.89 1.12
N -4.15 -3.87 -0.89
C 3.68 -0.50 0.68
C 1.70 0.95 2.44
H 1.99 2.99 0.96
C 1.56 0.87 0.90
H 1.71 -0.04 2.89
H 3.69 -0.83 1.72
H -1.03 0.83 -0.74
C -2.01 -1.61 -2.44
H 2.26 -0.13 -0.88
C 0.27 1.55 2.49
H -2.82 -1.48 -3.13
H 1.22 -1.34 -2.42
H -0.31 -0.13 1.31
N -0.77 -1.38 -2.89
H -0.28 3.61 0.24
C -0.28 2.81 -0.51
H -0.89 3.16 -1.34
C -0.88 1.54 0.08
H 4.21 -1.23 0.08
C 1.16 2.56 -0.96
S -3.92 -2.27 -0.59
H -4.85 -4.01 -1.60
C -1.22 -2.08 -0.22
C 0.07 -1.83 -0.67
H 1.17 1.76 -1.71
H -1.41 -2.32 0.82
C 2.03 2.17 0.23
H 0.29 2.64 2.43
H -0.37 1.25 3.31
H 2.52 1.54 2.84

Frequencies (harmonic, cm-1): 17, 23, 40, 44, 98, 122, 128, 141, 160, 175, 185, 217, 222, 241, 254, 276, 285, 300, 322, 340, 366, 372, 393, 421, 444, 449, 466, 474, 494, 510, 545, 588, 603, 615, 618, 669, 677, 716, 738, 787, 809, 829, 855, 886, 899, 907, 920, 934, 946, 960, 965, 972, 984, 989, 1021, 1038, 1047, 1072, 1076, 1088, 1103, 1113, 1125, 1132, 1133, 1163, 1187, 1189, 1202, 1215, 1222, 1247, 1251, 1257, 1271, 1276, 1286, 1308, 1325, 1332, 1340, 1360, 1378, 1381, 1388, 1401, 1415, 1416, 1438, 1455, 1481, 1482, 1491, 1494, 1499, 1503, 1506, 1516, 1589, 1597, 1610, 3009, 3017, 3024, 3028, 3043, 3048, 3060, 3063, 3067, 3070, 3075, 3077, 3082, 3105, 3119, 3127, 3132, 3173, 3200, 3202, 3543, 3661
Zero-point energy: 9.778 eV
Entropy at 298.15 K (vibrations below 60 cm^-1 counted as 60): 607.3 J/(mol K)
Rotational constants (GHz): 0.468, 0.169, 0.159

**C[C@@H](Sc1ncc(CCF)cn1)S(=O)(=O)c1ncns1, C10H11FN4O2S3**

31
C[C@@H](Sc1ncc(CCF)cn1)S(=O)(=O)c1ncns1
H 0.66 -0.36 -3.58
S -0.04 2.74 -0.19
C 0.19 -0.22 -2.61
O -0.39 1.66 3.85
C -0.51 -2.66 -2.57
N 1.23 -1.92 1.65
S 0.29 -1.03 2.66
C -1.09 -0.97 -0.79
H 2.68 -1.47 0.23
H -2.10 4.25 1.24
N 0.29 0.99 -2.07
C -0.79 2.57 1.43
C -1.31 3.92 1.91
C 0.62 -3.49 -1.99
H -1.45 -3.15 -2.35
N 1.86 0.25 1.15
S 0.38 2.00 2.68
H -1.71 3.83 2.92
F 0.59 -4.77 -2.52
H -1.66 -1.72 -0.24
H -0.51 4.66 1.91
H -0.40 -2.63 -3.65
H 1.59 -3.05 -2.23
C 1.98 -1.09 0.95
C -0.30 1.14 -0.88
C 0.95 0.43 2.08
N -1.01 0.24 -0.22
H 0.53 -3.57 -0.90
C -0.48 -1.28 -2.00
O 1.48 2.90 2.75
H -1.57 1.81 1.39

Frequencies (harmonic, cm-1): 27, 30, 44, 58, 71, 86, 96, 102, 118, 142, 164, 182, 220, 221, 245, 263, 296, 321, 325, 366, 368, 386, 406, 423, 480, 513, 532, 559, 608, 643, 653, 683, 708, 718, 762, 790, 792, 796, 858, 884, 924, 954, 984, 996, 1056, 1057, 1070, 1078, 1082, 1083, 1093, 1179, 1196, 1201, 1214, 1236, 1244, 1264, 1273, 1282, 1291, 1320, 1327, 1364, 1393, 1413, 1421, 1430, 1440, 1497, 1499, 1500, 1508, 1528, 1585, 1637, 3045, 3056, 3060, 3094, 3109, 3120, 3143, 3148, 3158, 3161, 3230
Zero-point energy: 5.944 eV
Entropy at 298.15 K (vibrations below 60 cm^-1 counted as 60): 605.2 J/(mol K)
Rotational constants (GHz): 0.500, 0.194, 0.158